# Calculated tautomers (isolated molecules, 298.15 K, from a machine-learned potential, ±0.4 kcal/mol)

{"tautomer_a": "C#CCC(O)=CC#CC", "tautomer_b": "C#CC=C(O)CC#CC", "delta_h_a_to_b_kcal_per_mol": 1.5, "delta_g_a_to_b_kcal_per_mol": 1.6}
{"tautomer_a": "C#CCC(O)=CC#CC", "tautomer_b": "C#CCC(=O)CC#CC", "delta_h_a_to_b_kcal_per_mol": -2.4, "delta_g_a_to_b_kcal_per_mol": -2.7}